Calculated heats of reaction (gas phase, 298.15 K, ±4 kJ/mol):

reaction: type | reaction enthalpy (kJ/mol) | ΔG (kJ/mol) | log10 K
CC(=O)Oc1cccc(C=CCC2CC2)c1 + hydrogen bromide, Br -> CC(=O)Oc1cccc(CC(Br)CC2CC2)c1: addition of hydrogen bromide to the C=C bond | -67 | -19 | 3.4
CC(=O)Oc1cccc(C=CCC2CC2)c1 + hydrogen chloride, Cl -> CC(=O)Oc1cccc(CC(Cl)CC2CC2)c1: addition of hydrogen chloride to the C=C bond | -59 | -12 | 2.1
CC(=O)Oc1cccc(C=CCC2CC2)c1 + bromine, BrBr -> CC(=O)Oc1cccc(C(Br)C(Br)CC2CC2)c1: addition of bromine to the C=C bond | -112 | -59 | 10.3
CC(=O)Oc1cccc(C=CCC2CC2)c1 + chlorine, ClCl -> CC(=O)Oc1cccc(C=CC(Cl)C2CC2)c1 + hydrogen chloride, Cl: chlorination of a saturated carbon | -129 | -125 | 22.0
CC(=O)Oc1cccc(C=CCC2CC2)c1 + chlorine, ClCl -> CC(=O)Oc1cc(C=CCC2CC2)ccc1Cl + hydrogen chloride, Cl: chlorination of the aromatic ring | -119 | -116 | 20.3
CC(=O)Oc1cccc(C=CCC2CC2)c1 + hydrogen, [H][H] -> CCCCC=Cc1cccc(OC(C)=O)c1: opening of the three-membered ring with hydrogen | -151 | -119 | 20.9
CC(=O)Oc1cccc(C=CCC2CC2)c1 + methane, C -> C=Cc1cccc(OC(C)=O)c1 + ethylcyclopropane, CCC1CC1: exchange of groups with methane | 23 | 12 | -2.1
CC(=O)Oc1cccc(C=CCC2CC2)c1 + water, O -> acetic acid, CC(=O)O + Oc1cccc(C=CCC2CC2)c1: hydrolysis of the C(=O)-O bond | -9 | -15 | 2.6